**Reaction thermochemistry (computed, isolated molecules, 298.15 K, ±2 kJ/mol)**

reaction: ΔH (kJ/mol), ΔG (kJ/mol)
- COCCOP(=O)(O)O + ClCl (chlorine) → COC(Cl)COP(=O)(O)O + Cl (hydrogen chloride): -129, -129
- COCCOP(=O)(O)O + O (water) → COCCO + O=P(O)(O)O (phosphoric acid): 23, 12
- COCCOP(=O)(O)O + C (methane) → CCOP(=O)(O)O + COC (dimethyl ether): 35, 20
- COCCOP(=O)(O)O + C (methane) → CCOC + COP(=O)(O)O (methyl phosphate): 36, 18
- CCCC(C)CF + C (methane) → CC (ethane) + CCC(C)CF: 11, 8
- CCCC(C)CF + C (methane) → CCCC (butane) + CCCF: 16, 9
- CCCC(C)CF + ClCl (chlorine) → CCCC(CF)CCl + Cl (hydrogen chloride): -122, -118
- CCCC(C)CF + ClCl (chlorine) → CC(CF)CCCCl + Cl (hydrogen chloride): -119, -117
- COc1ccc(Br)s1 + ClCl (chlorine) → COc1cc(Cl)c(Br)s1 + Cl (hydrogen chloride): -115, -113
- COc1ccc(Br)s1 + ClCl (chlorine) → ClCOc1ccc(Br)s1 + Cl (hydrogen chloride): -122, -118
- COc1ccc(Br)s1 + O[N+](=O)[O-] (nitric acid) → COc1sc(Br)cc1[N+](=O)[O-] + O (water): -106, -101
- COc1ccc(Br)s1 + ClCl (chlorine) → COc1sc(Br)cc1Cl + Cl (hydrogen chloride): -107, -106
- CC(=O)c1cocn1 + ClCl (chlorine) → CC(=O)c1coc(Cl)n1 + Cl (hydrogen chloride): -106, -104
- CC(=O)c1cocn1 + CN (methylamine) → CN=C(C)c1cocn1 + O (water): -4, 0
- CC(=O)c1cocn1 + O[N+](=O)[O-] (nitric acid) → CC(=O)c1coc([N+](=O)[O-])n1 + O (water): -75, -70
- CC(=O)c1cocn1 + C (methane) → CC (ethane) + O=Cc1cocn1: 45, 43
- O=C=NCCF + ClCl (chlorine) → O=C=NC(Cl)CF + Cl (hydrogen chloride): -114, -111
- O=C=NCCF + C (methane) → CCN=C=O + CF (fluoromethane): 22, 16
- O=C=NCCF + C (methane) → CCF + CN=C=O: 14, 4
- O=C=NCCF + ClCl (chlorine) → O=C=NCC(F)Cl + Cl (hydrogen chloride): -126, -123
- OC1=CC1 + [H][H] (hydrogen) → OC1CC1 (hydroxycyclopropane): -216, -177
- OC1=CC1 + ClCl (chlorine) → OC1=CC1Cl + Cl (hydrogen chloride): -144, -142
- OC1=CC1 + Cl (hydrogen chloride) → OC1CC1Cl: -148, -102
- OC1=CC1 + BrBr (bromine) → OC1(Br)CC1Br: -203, -155